Conformers (computed, isolated molecules, atoms numbered as in the SMILES, hydrogens last, ±0.1 kcal/mol):

**C(=N\c1nc2c(c3c1CCN3)CCCC2)/[C@H]1CCNC1**

| conformer | shape | relative energy (kcal/mol) |
| --- | --- | --- |
| 1 | C1-N2-C3-N4 11°; N2-C1-C16-C17 -109° | 0.00 |
| 2 | C1-N2-C3-N4 25°; N2-C1-C16-C17 125° | 0.57 |
| 3 | C1-N2-C3-N4 28°; N2-C1-C16-C17 127° | 0.88 |
| 4 | C1-N2-C3-N4 27°; N2-C1-C16-C17 120° | 1.00 |
| 5 | C1-N2-C3-N4 2°; N2-C1-C16-C17 -11° | 1.32 |

**CC(C)[C@H](Cl)CCCl**

| conformer | shape | relative energy (kcal/mol) |
| --- | --- | --- |
| 1 | C1-C2-C4-Cl5 64°; C2-C4-C6-C7 -170°; C4-C6-C7-Cl8 64° | 0.00 |
| 2 | C1-C2-C4-Cl5 -166°; C2-C4-C6-C7 -171°; C4-C6-C7-Cl8 64° | 0.43 |
| 3 | C1-C2-C4-Cl5 -60°; C2-C4-C6-C7 -178°; C4-C6-C7-Cl8 63° | 0.68 |
| 4 | C1-C2-C4-Cl5 63°; C2-C4-C6-C7 -170°; C4-C6-C7-Cl8 176° | 0.92 |
| 5 | C1-C2-C4-Cl5 65°; C2-C4-C6-C7 -55°; C4-C6-C7-Cl8 -59° | 0.97 |

**CC1(C(=O)OC2(NO)CCCCC2)CCCCC1**

| conformer | shape | relative energy (kcal/mol) |
| --- | --- | --- |
| 1 | C1-C2-C3-O4 128°; C2-C3-O5-C6 -174°; C3-O5-C6-N7 -57°; O5-C6-N7-O8 85°; C6-N7-O8-H23 -53°; C1 on C2 axial; C3 on C2 equatorial; O5 on C6 axial; N7 on C6 equatorial; hydrogen bond O8-H···O4 1.76 Å | 0.00 |
| 2 | C1-C2-C3-O4 8°; C2-C3-O5-C6 -179°; C3-O5-C6-N7 54°; O5-C6-N7-O8 -105°; C6-N7-O8-H23 80°; C1 on C2 axial; C3 on C2 equatorial; O5 on C6 axial; N7 on C6 equatorial; hydrogen bond O8-H···O4 1.91 Å | 0.73 |
| 3 | C1-C2-C3-O4 -130°; C2-C3-O5-C6 -179°; C3-O5-C6-N7 -60°; O5-C6-N7-O8 -178°; C6-N7-O8-H23 122°; C1 on C2 axial; C3 on C2 equatorial; O5 on C6 axial; N7 on C6 equatorial; hydrogen bond N7-H···O4 2.14 Å | 1.36 |
| 4 | C1-C2-C3-O4 -166°; C2-C3-O5-C6 -178°; C3-O5-C6-N7 -60°; O5-C6-N7-O8 -178°; C6-N7-O8-H23 122°; C1 on C2 axial; C3 on C2 equatorial; O5 on C6 axial; N7 on C6 equatorial; hydrogen bond N7-H···O4 2.14 Å | 1.86 |
| 5 | C1-C2-C3-O4 -27°; C2-C3-O5-C6 171°; C3-O5-C6-N7 -51°; O5-C6-N7-O8 -52°; C6-N7-O8-H23 -126°; hydrogen bond N7-H···O4 2.11 Å | 3.10 |

**C=C(C)/C=N/CN**

| conformer | shape | relative energy (kcal/mol) |
| --- | --- | --- |
| 1 | C1-C2-C4-N5 -179°; C4-N5-C6-N7 123°; N5-C6-N7-H16 56° | 0.00 |
| 2 | C1-C2-C4-N5 -180°; C4-N5-C6-N7 123°; N5-C6-N7-H16 174° | 2.43 |
| 3 | C1-C2-C4-N5 2°; C4-N5-C6-N7 -123°; N5-C6-N7-H16 -57° | 3.72 |